Reaction energies (computed, isolated molecules, 298.15 K, machine-learned potential, ±1.1 kcal/mol)

| reaction | type | ΔH (kcal/mol) | ΔG (kcal/mol) | log10 K |
| --- | --- | --- | --- | --- |
| CCc1ncc(C(C)=O)nc1SCC(C)COC(F)(F)F + hydroxylamine, NO = CCc1ncc(C(C)=NO)nc1SCC(C)COC(F)(F)F + water, O | oxime formation | -10.5 | -9.0 | 6.6 |
| CCc1ncc(C(C)=O)nc1SCC(C)COC(F)(F)F + hydrogen, [H][H] = CCc1ncc(C(C)O)nc1SCC(C)COC(F)(F)F | hydrogenation of the C=O bond | -14.2 | -5.1 | 3.7 |